## Conformers of N#C[C@@H]1c2cc(SCO)ccc2[C@H]1CN (computed, isolated molecules, atoms numbered as in the SMILES, hydrogens last, from a machine-learned potential, ±0.4 kJ/mol)

{"conformer": "1", "shape": "C5-C6-S7-C8 -22°; C6-S7-C8-O9 76°; S7-C8-O9-H20 51°; C12-C13-C14-N15 50°; C13-C14-N15-H26 -68°", "relative_energy_kj_per_mol": 0.00}
{"conformer": "2", "shape": "C5-C6-S7-C8 -155°; C6-S7-C8-O9 -77°; S7-C8-O9-H20 -52°; C12-C13-C14-N15 50°; C13-C14-N15-H26 174°", "relative_energy_kj_per_mol": 0.87}
{"conformer": "3", "shape": "C5-C6-S7-C8 -27°; C6-S7-C8-O9 77°; S7-C8-O9-H20 54°; C12-C13-C14-N15 -71°; C13-C14-N15-H26 -71°", "relative_energy_kj_per_mol": 4.48}
{"conformer": "4", "shape": "C5-C6-S7-C8 -25°; C6-S7-C8-O9 77°; S7-C8-O9-H20 54°; C12-C13-C14-N15 170°; C13-C14-N15-H26 59°", "relative_energy_kj_per_mol": 5.09}
{"conformer": "5", "shape": "C5-C6-S7-C8 -26°; C6-S7-C8-O9 77°; S7-C8-O9-H20 54°; C12-C13-C14-N15 -69°; C13-C14-N15-H26 60°", "relative_energy_kj_per_mol": 5.13}